Geometry and vibrations, calculated (gas phase, Å, at the energy minimum)

COC(=O)C(=O)/C=C/[C@H](O)c1ccc(C)cc1, C13H14O4

Harmonic vibrations (cm^-1): 8, 16, 20, 26, 44, 90, 112, 124, 155, 170, 188, 212, 234, 262, 281, 301, 340, 356, 382, 404, 416, 482, 538, 548, 558, 637, 661, 733, 745, 791, 812, 836, 849, 856, 889, 910, 955, 966, 990, 1006, 1010, 1023, 1040, 1066, 1110, 1128, 1146, 1186, 1199, 1214, 1221, 1226, 1242, 1277, 1310, 1315, 1335, 1365, 1375, 1410, 1418, 1445, 1480, 1496, 1498, 1503, 1506, 1552, 1626, 1663, 1684, 1751, 1781, 2988, 3040, 3067, 3107, 3129, 3150, 3167, 3168, 3171, 3184, 3188, 3190, 3236, 3842
Zero-point energy: 154.6 kcal/mol
Entropy at 298.15 K (vibrations below 60 cm^-1 counted as 60): 566.4 J/(mol K)
Rotational constants (GHz): 1.098, 0.168, 0.162

31
COC(=O)C(=O)/C=C/[C@H](O)c1ccc(C)cc1 C13H14O4
H 0.069 -0.546 -3.092
H 0.231 -2.356 -1.533
C -2.942 0.725 -0.522
H 6.161 1.911 3.268
H 0.769 -1.612 0.790
H 5.195 3.048 2.285
O 4.617 1.056 2.299
H -1.972 -2.948 -1.155
H -3.209 1.758 -0.339
H -0.861 1.166 -0.812
C -3.936 -0.258 -0.477
O 0.713 -0.529 -2.381
C 0.184 -1.284 -1.304
H -5.822 0.565 -1.089
O 2.565 -0.629 2.245
H -4.319 -2.356 -0.676
H 2.323 0.433 -0.883
C -2.241 -1.914 -0.977
H -5.954 -0.761 0.062
C 2.033 -0.164 -0.032
C 1.026 -1.040 -0.094
H -5.436 0.836 0.604
C 2.776 -0.002 1.232
C -1.260 -0.932 -1.018
C -5.366 0.114 -0.208
C 3.873 1.073 1.200
H 6.316 1.932 1.487
C 5.641 2.058 2.330
O 4.013 1.838 0.279
C -1.622 0.396 -0.786
C -3.566 -1.579 -0.706

NC(=O)n1ncc([C@H](O)B(O)O)n1, C4H7BN4O4

Harmonic vibrations (cm^-1): 38, 59, 67, 92, 122, 191, 208, 225, 251, 312, 328, 354, 412, 449, 505, 551, 570, 581, 611, 653, 674, 705, 734, 757, 814, 838, 892, 997, 1021, 1040, 1090, 1111, 1127, 1185, 1219, 1278, 1306, 1326, 1346, 1367, 1399, 1435, 1455, 1473, 1569, 1607, 1848, 2962, 3292, 3612, 3708, 3760, 3825, 3859
Zero-point energy: 90.4 kcal/mol
Entropy at 298.15 K (vibrations below 60 cm^-1 counted as 60): 466.9 J/(mol K)
Rotational constants (GHz): 1.696, 0.465, 0.375

20
NC(=O)n1ncc([C@H](O)B(O)O)n1 C4H7BN4O4
O -0.550 0.787 -2.559
H -0.988 0.263 2.520
H 1.714 -2.904 2.152
N 2.204 -3.021 1.284
C -0.347 -0.038 1.713
H 0.184 0.313 -2.144
N 0.715 -0.174 -0.229
H 2.857 -3.765 1.142
C -0.816 1.751 -0.158
O -2.401 2.155 -2.044
B -1.253 1.522 -1.673
C -0.175 0.543 0.441
H -2.629 1.997 -2.962
H -0.056 2.547 -0.165
N 1.059 -1.140 0.620
O -1.890 2.151 0.687
O 2.525 -2.175 -0.813
N 0.443 -1.098 1.802
H -2.604 2.445 0.116
C 2.009 -2.159 0.270

C#CC[C@H]1CC[C@H](Cl)C1, C8H11Cl

Harmonic vibrations (cm^-1): 40, 80, 134, 162, 261, 333, 338, 347, 394, 588, 608, 642, 643, 654, 725, 803, 847, 879, 916, 933, 959, 986, 1020, 1080, 1090, 1101, 1177, 1196, 1223, 1255, 1280, 1298, 1313, 1326, 1344, 1353, 1366, 1394, 1478, 1482, 1489, 1505, 2171, 3036, 3041, 3047, 3066, 3074, 3083, 3113, 3119, 3127, 3131, 3462
Zero-point energy: 106.5 kcal/mol
Entropy at 298.15 K (vibrations below 60 cm^-1 counted as 60): 394.9 J/(mol K)
Rotational constants (GHz): 3.198, 0.778, 0.745

20
C#CC[C@H]1CC[C@H](Cl)C1 C8H11Cl
H -1.205 -0.917 2.219
H 0.342 -1.715 2.008
H 1.627 -0.300 -0.031
H -0.856 1.574 -2.145
C 0.441 0.367 2.178
C -1.244 0.382 -0.324
Cl -0.340 -1.083 -3.023
C -0.457 -0.848 0.195
C 0.865 -0.850 -0.590
H 1.492 2.259 2.853
H -1.011 -1.755 -0.045
H -1.507 1.062 0.485
C -0.242 -0.840 1.713
H 1.452 0.279 -2.383
C 0.569 -0.057 -1.850
H 0.320 1.790 -0.842
C 1.001 1.377 2.526
C -0.324 1.065 -1.345
H -2.166 0.060 -0.803
H 1.243 -1.850 -0.795

C=CCC(=O)Nc1cccc(SC)c1, C11H13NOS

Harmonic vibrations (cm^-1): 22, 48, 63, 71, 75, 102, 166, 182, 234, 249, 265, 332, 357, 379, 396, 442, 444, 522, 576, 594, 618, 648, 691, 698, 747, 764, 784, 881, 908, 910, 930, 952, 963, 974, 981, 989, 996, 1012, 1028, 1112, 1125, 1130, 1187, 1225, 1267, 1280, 1304, 1308, 1330, 1348, 1363, 1453, 1461, 1477, 1477, 1491, 1509, 1572, 1636, 1645, 1689, 1750, 3049, 3052, 3116, 3141, 3142, 3150, 3157, 3172, 3185, 3203, 3238, 3272, 3600
Zero-point energy: 136.7 kcal/mol
Entropy at 298.15 K (vibrations below 60 cm^-1 counted as 60): 505.8 J/(mol K)
Rotational constants (GHz): 1.178, 0.314, 0.251

27
C=CCC(=O)Nc1cccc(SC)c1 C11H13NOS
H 1.833 -2.444 -2.331
H -3.351 -1.934 0.901
C 0.702 -1.064 -1.228
C 1.913 -1.384 -2.101
C -1.336 0.129 0.645
C 0.420 1.691 1.227
C -4.030 -1.115 0.678
O -0.320 -1.720 -1.302
C -0.033 0.603 0.483
H -3.883 -0.775 -0.345
H 1.787 0.446 -0.454
H 4.982 0.131 -1.439
N 0.875 0.020 -0.418
H -5.055 -1.457 0.798
H -0.080 3.148 2.712
C -0.432 2.304 2.136
H 3.758 0.544 -2.761
C -2.179 0.754 1.562
H -1.655 -0.712 0.059
C -1.728 1.844 2.311
S -3.835 0.237 1.845
H 3.547 -1.661 -0.646
H -2.389 2.325 3.019
C 3.240 -1.057 -1.492
H 1.784 -0.835 -3.037
C 4.034 -0.073 -1.915
H 1.432 2.054 1.094

c1ccc2cc3cnccc3cc2c1, C13H9N

Harmonic vibrations (cm^-1): 88, 122, 230, 233, 262, 381, 388, 396, 470, 479, 505, 527, 599, 617, 644, 671, 750, 760, 776, 786, 816, 823, 852, 897, 902, 923, 930, 952, 978, 987, 996, 1023, 1040, 1135, 1143, 1184, 1196, 1222, 1283, 1291, 1300, 1343, 1350, 1406, 1434, 1439, 1463, 1488, 1511, 1574, 1603, 1614, 1664, 1678, 3141, 3167, 3171, 3177, 3180, 3182, 3196, 3201, 3208
Zero-point energy: 114.0 kcal/mol
Entropy at 298.15 K (vibrations below 60 cm^-1 counted as 60): 398.1 J/(mol K)
Rotational constants (GHz): 2.200, 0.454, 0.377

23
c1ccc2cc3cnccc3cc2c1 C13H9N
C 0.740 0.946 -0.238
C -2.308 0.332 1.869
C -1.976 -2.146 0.768
H -3.972 -0.614 2.802
C -0.316 1.179 0.647
C 1.995 -0.576 -1.711
C -1.209 0.162 0.979
C 2.688 1.727 -1.456
H 0.134 -2.358 -0.907
H 3.676 0.257 -2.708
H -0.439 2.164 1.079
C 0.013 -1.371 -0.476
H -1.857 -3.137 0.340
N -2.977 -1.973 1.586
H 3.379 2.516 -1.716
H 1.533 2.958 -0.158
C 1.663 1.975 -0.591
C 2.857 0.434 -2.025
H -2.484 1.293 2.332
C 0.910 -0.356 -0.811
C -1.039 -1.130 0.406
C -3.131 -0.721 2.131
H 2.120 -1.561 -2.141

O=C(O)C/C=C/C(=O)OCOc1ccccc1, C12H12O5

Harmonic vibrations (cm^-1): 17, 20, 30, 36, 48, 70, 112, 135, 188, 206, 243, 266, 287, 312, 346, 419, 449, 510, 518, 525, 555, 597, 624, 628, 655, 700, 702, 721, 767, 800, 836, 857, 899, 908, 950, 973, 980, 999, 1010, 1018, 1036, 1046, 1102, 1115, 1144, 1159, 1160, 1172, 1196, 1207, 1260, 1288, 1298, 1318, 1325, 1332, 1346, 1361, 1418, 1447, 1457, 1493, 1525, 1535, 1641, 1652, 1704, 1779, 1822, 3044, 3060, 3108, 3159, 3186, 3192, 3194, 3198, 3207, 3213, 3224, 3770
Zero-point energy: 141.3 kcal/mol
Entropy at 298.15 K (vibrations below 60 cm^-1 counted as 60): 542.0 J/(mol K)
Rotational constants (GHz): 0.599, 0.236, 0.179

29
O=C(O)C/C=C/C(=O)OCOc1ccccc1 C12H12O5
C 1.262 -0.186 -4.031
O -1.535 -0.466 0.483
O -3.264 0.579 1.463
C 0.878 0.604 -2.957
O 2.550 1.483 2.132
O 3.007 1.608 4.323
C -0.745 -1.036 -2.306
H 2.043 0.146 -4.700
C 0.637 -1.414 -4.233
C -2.113 0.213 1.488
H -1.658 0.962 3.460
C -1.195 0.477 2.612
H -0.865 -2.788 -3.518
C 1.031 0.478 3.718
H 1.366 1.552 -2.779
C 2.253 1.237 3.269
O -1.746 -1.549 -1.513
H -0.386 0.799 -1.234
H -2.607 0.276 -1.116
H 0.539 1.041 4.510
H 0.927 -2.040 -5.066
C 0.106 0.186 2.585
H 3.771 2.075 3.961
C -0.364 -1.841 -3.375
H 1.389 -0.450 4.172
C -0.124 0.187 -2.083
C -2.389 -0.685 -0.649
H -3.301 -1.171 -0.321
H 0.533 -0.278 1.705